## Electron affinities of radicals, calculated (gas phase, 298.15 K, from a machine-learned potential, ±0.5 kcal/mol)

radical: anion, electron affinity (kcal/mol)
- [NH]c1ccc(C(=O)O)cn1: [NH-]c1ccc(C(=O)O)cn1, 63.6
- Nc1ccc(C([O])=O)cn1: Nc1ccc(C(=O)[O-])cn1, 83.6